Conformers of C(=N/[C@H]1CC[C@@H]2CC[C@H]2O1)/[C@H]1CCCCS1 (computed, isolated molecules, atoms numbered as in the SMILES, hydrogens last, ±0.1 kcal/mol):

| conformer | shape | relative energy (kcal/mol) |
| --- | --- | --- |
| 1 | C1-N2-C3-C4 -110°; N2-C1-C11-C12 76°; N2 on C3 equatorial; C7 on C6 equatorial; C8 on C9 equatorial; C1 on C11 axial | 0.00 |
| 2 | C1-N2-C3-C4 175°; N2-C1-C11-C12 109° | 2.54 |
| 3 | C1-N2-C3-C4 144°; N2-C1-C11-C12 75° | 2.89 |